Geometry and vibrations (computed, gas phase, Å, at the energy minimum)

NC(=O)c1ncccc1C1CC1, C9H10N2O:

22
C9H10N2O
C 1.3733 1.7735 1.6441
H -1.5717 3.0940 0.5188
C -1.8030 1.1485 -0.0211
C 0.4858 -2.4983 -1.1398
C 0.2388 -0.3468 0.3015
H 1.7853 2.6328 2.1559
H 0.2783 -0.7063 -2.4258
H -1.3142 -1.8192 -0.0581
O -2.5295 0.2648 -0.4404
H -1.1619 -1.8216 -2.4924
H 3.0723 0.5046 1.9776
H 2.0392 -1.4081 0.7648
N -2.1640 2.4512 0.0247
H 0.1422 -3.5211 -1.1289
C -0.2868 -1.4962 -1.9531
C -0.3725 -1.4731 -0.4537
H -3.1178 2.6772 -0.1853
H 1.5589 -2.3837 -1.1104
C 2.0891 0.5902 1.5389
N 0.1534 1.9200 1.1336
C -0.4055 0.8882 0.4889
C 1.5104 -0.4707 0.8603

Harmonic vibrations (cm^-1): 34, 72, 106, 158, 187, 257, 318, 353, 377, 388, 452, 520, 540, 581, 618, 638, 704, 719, 781, 813, 825, 834, 844, 922, 939, 967, 1004, 1053, 1066, 1080, 1094, 1101, 1124, 1129, 1170, 1202, 1203, 1242, 1275, 1300, 1376, 1408, 1470, 1474, 1493, 1519, 1591, 1615, 1632, 1759, 3146, 3151, 3180, 3197, 3200, 3213, 3233, 3248, 3593, 3739
Zero-point energy: 111.8 kcal/mol
Entropy at 298.15 K (vibrations below 60 cm^-1 counted as 60): 421.2 J/(mol K)
Rotational constants (GHz): 1.175, 1.018, 0.574

NCc1cccnc1C(=O)O, C7H8N2O2:

19
C7H8N2O2
C 0.8742 0.0237 -1.7022
N 0.5468 -1.2525 -2.3207
C 0.5298 0.1454 -0.2331
C -1.9971 0.3146 -0.6001
C -0.7700 0.2634 0.2748
H 2.0601 0.1872 2.8060
H -2.8659 0.5402 1.0189
N -1.0511 0.3558 1.5806
C 1.5549 0.1213 0.7128
H -0.3269 0.4021 3.5025
O -3.1267 0.4997 0.0794
H -0.4581 -1.3379 -2.3926
C -0.0533 0.3252 2.4594
H 0.3701 0.8033 -2.2669
H 2.5792 0.0382 0.3734
O -1.9772 0.1983 -1.7981
H 1.9484 0.1879 -1.7992
H 0.8899 -2.0225 -1.7622
C 1.2728 0.2064 2.0672

Harmonic vibrations (cm^-1): 68, 115, 135, 184, 234, 303, 323, 371, 411, 446, 512, 542, 620, 655, 710, 758, 781, 820, 835, 847, 896, 909, 970, 1007, 1081, 1109, 1115, 1158, 1172, 1216, 1252, 1298, 1317, 1381, 1394, 1422, 1477, 1489, 1499, 1623, 1631, 1656, 1822, 3053, 3127, 3180, 3191, 3215, 3508, 3569, 3601
Zero-point energy: 94.4 kcal/mol
Entropy at 298.15 K (vibrations below 60 cm^-1 counted as 60): 398.2 J/(mol K)
Rotational constants (GHz): 1.439, 1.187, 0.682

NCc1cccnc1C1CC1, C9H12N2:

23
C9H12N2
C -0.5791 0.0574 1.0034
C 0.3589 -0.2998 0.0183
H 1.7392 0.5742 -2.1352
H 1.6322 -1.8684 -1.7954
C -0.1162 0.2189 2.3036
C 0.7836 -1.4044 -2.2729
C 1.2307 0.0406 2.5901
H -1.9677 2.3455 0.5044
C -2.0273 0.3156 0.6689
H -1.1018 -0.4832 -1.5973
H 3.1351 -0.4388 1.7138
H 0.3691 0.4930 -3.3518
H -1.7309 1.5877 -0.9030
N 1.6578 -0.4663 0.2887
H -0.8138 0.4859 3.0879
H 0.2518 -2.0005 -2.9982
C -0.0416 -0.4962 -1.3968
H 1.6164 0.1598 3.5917
C 2.0756 -0.2955 1.5437
H -2.6032 0.3447 1.5938
H -2.4341 -0.5049 0.0786
N -2.2836 1.5630 -0.0548
C 0.8489 0.0716 -2.4815

Harmonic vibrations (cm^-1): 44, 108, 110, 167, 199, 245, 298, 328, 370, 454, 487, 553, 588, 616, 724, 787, 801, 810, 836, 841, 889, 918, 924, 939, 965, 994, 1054, 1065, 1090, 1096, 1100, 1114, 1136, 1159, 1187, 1214, 1227, 1256, 1282, 1313, 1371, 1392, 1408, 1458, 1482, 1489, 1505, 1509, 1619, 1636, 1670, 3057, 3099, 3146, 3153, 3168, 3172, 3196, 3209, 3241, 3255, 3492, 3573
Zero-point energy: 123.8 kcal/mol
Entropy at 298.15 K (vibrations below 60 cm^-1 counted as 60): 409.8 J/(mol K)
Rotational constants (GHz): 1.386, 1.114, 0.678

NCc1cccnc1S, C6H8N2S:

17
C6H8N2S
C -0.5808 -0.2579 1.3195
C 0.3498 0.9301 -0.5138
N 0.8816 1.8597 0.2743
H -1.4069 -0.7387 -1.8510
S 0.6078 1.1102 -2.2533
H 1.3591 2.2063 -2.1091
H -1.1559 -1.0815 1.7234
C -0.0323 0.7013 2.1640
N 0.0556 -2.1678 -1.4999
H -1.7102 -1.7798 -0.4774
C -0.9323 -1.2165 -0.9925
H -0.1621 0.6501 3.2344
C -0.3958 -0.1670 -0.0524
H 0.7629 -1.6827 -2.0378
H 1.1352 2.5079 2.2049
C 0.6897 1.7358 1.5922
H 0.5346 -2.6095 -0.7255

Harmonic vibrations (cm^-1): 89, 118, 181, 223, 277, 294, 342, 379, 436, 476, 534, 611, 686, 768, 804, 824, 883, 904, 921, 965, 992, 1077, 1099, 1104, 1156, 1161, 1225, 1275, 1296, 1374, 1393, 1447, 1482, 1499, 1612, 1628, 1668, 2718, 3049, 3096, 3174, 3184, 3215, 3495, 3580
Zero-point energy: 83.9 kcal/mol
Entropy at 298.15 K (vibrations below 60 cm^-1 counted as 60): 381.0 J/(mol K)
Rotational constants (GHz): 1.921, 1.344, 0.840

NCc1ncccc1-c1ccccc1, C12H12N2:

26
C12H12N2
H 0.2991 -4.1666 -0.8593
H -1.2719 1.5746 1.7950
C -1.5646 1.3256 0.7721
C 0.2984 -3.3163 -0.1921
H 0.9241 3.9767 -1.8138
H -3.0846 1.8340 -0.4680
C -0.3528 1.4973 -0.1282
H 2.2551 -0.0871 -1.5861
H 0.4595 -1.8840 -1.7817
C 0.3842 -0.9175 0.1319
C 0.3925 -2.0308 -0.7119
H 0.2989 -0.2709 2.1773
C 0.1947 -2.4066 2.0309
N -0.1889 2.7288 -0.6225
H 2.5320 2.2132 -2.5260
H -1.8693 0.2810 0.7844
C 0.2867 -1.1217 1.5101
H -2.3840 3.0924 0.2546
C 0.5246 0.4430 -0.4366
H 0.1256 -2.5474 3.1003
C 1.5674 0.7062 -1.3243
H 0.1275 -4.5067 1.5870
C 1.7278 1.9807 -1.8436
N -2.7108 2.1479 0.4189
C 0.8295 2.9618 -1.4500
C 0.1994 -3.5076 1.1815

Harmonic vibrations (cm^-1): 49, 71, 81, 100, 163, 218, 268, 274, 310, 352, 412, 426, 468, 546, 569, 607, 625, 630, 712, 724, 765, 773, 823, 829, 862, 913, 936, 947, 968, 991, 998, 1008, 1014, 1024, 1056, 1091, 1100, 1110, 1143, 1174, 1179, 1201, 1217, 1255, 1285, 1308, 1330, 1355, 1373, 1409, 1455, 1480, 1488, 1492, 1537, 1609, 1628, 1633, 1654, 1678, 3035, 3108, 3173, 3177, 3182, 3183, 3191, 3199, 3209, 3210, 3494, 3572
Zero-point energy: 135.0 kcal/mol
Entropy at 298.15 K (vibrations below 60 cm^-1 counted as 60): 449.2 J/(mol K)
Rotational constants (GHz): 1.223, 0.491, 0.386